Distorted molecules: calculated positions (Å) and forces (meV/Å, ±9); atoms in the order of the SMILES, hydrogens last

**CO[C@H](C=O)/C=C/OC(F)(F)F**

Energy above the relaxed shape: 2627 meV

19
positions, forces
C 0.830 1.353 -2.380 -27 0 56
O 0.292 0.806 -1.190 -28 80 7
C 0.919 -0.400 -0.838 204 -329 -96
C 0.480 -1.515 -1.784 130 195 62
O 1.182 -2.438 -2.103 -3 -90 -28
C 0.504 -0.798 0.543 1086 963 -3145
C -0.407 -0.119 1.224 2921 -127 -5174
O -0.513 -0.794 2.286 -6638 2512 9055
C -1.631 0.244 3.149 679 -1311 391
F -1.136 1.468 3.337 295 -1252 -570
F -1.870 -0.302 4.323 489 -95 -835
F -2.786 0.387 2.499 1271 -625 -79
H 0.719 0.668 -3.225 2 -8 -7
H 1.890 1.588 -2.253 3 -8 -4
H 0.279 2.265 -2.586 -6 17 -16
H 2.010 -0.317 -0.897 22 36 -91
H -0.565 -1.416 -2.131 -65 -24 -1
H 0.956 -1.686 0.963 -31 63 -30
H -0.894 0.772 0.859 -302 -2 504

**N#CC/C=C\[C@H]1C[C@H]1B(O)O**

Energy above the relaxed shape: 8858 meV

21
positions, forces
N -1.023 -2.626 0.534 9945 2034 3626
C 0.213 -2.312 0.965 -15204 -4127 -5500
C 1.271 -1.561 1.197 8929 -1866 646
C 1.925 -0.628 0.091 -1295 -1154 1126
C 1.180 0.488 -0.011 6763 -1564 -4024
C 0.134 0.586 0.813 -3869 7645 -15308
C -0.623 2.081 0.429 -1315 429 3594
C -1.423 0.888 0.070 3027 -395 -1851
B -1.239 0.427 -1.518 -2218 -2727 264
O -1.640 -0.873 -1.972 -149 179 4573
O -0.813 1.234 -2.493 530 3096 5378
H 2.260 -2.699 1.004 -2073 2475 907
H 1.362 -1.442 2.313 453 704 -1195
H 2.730 -0.969 -0.599 -646 352 1094
H 1.710 1.157 -0.796 -2074 -223 1341
H -0.087 0.536 1.630 -2824 -2141 16219
H -1.110 2.602 1.482 1835 -1026 -3233
H -0.134 2.751 -0.345 -737 -1060 1201
H -2.184 0.563 0.788 195 14 -727
H -1.859 -1.389 -1.062 750 1306 -3288
H -0.798 1.001 -3.341 -23 -1951 -4845

**OO/C=C\CCc1ccccc1**

Energy above the relaxed shape: 163 meV

24
positions, forces
O -1.506 0.379 -2.158 -2 16 20
O -0.835 -0.906 -2.021 -17 -14 2
C 0.499 -0.680 -2.242 9 23 -30
C 1.415 -1.240 -1.455 16 -4 18
C 1.105 -2.002 -0.203 37 -11 1
C 1.254 -1.113 1.047 10 -35 -2
C 0.281 0.033 1.036 123 -15 -5
C 0.688 1.324 0.706 2422 446 -492
C -0.230 2.368 0.630 91 31 -16
C -1.577 2.131 0.884 34 -13 -3
C -1.995 0.845 1.219 -62 -20 11
C -1.073 -0.193 1.294 17 56 -20
H -1.526 0.660 -1.230 2 -5 -22
H 0.721 -0.075 -3.111 -6 -11 16
H 2.453 -1.094 -1.728 -11 -4 -4
H 1.777 -2.856 -0.111 -10 12 1
H 0.089 -2.389 -0.242 -16 -3 -4
H 2.274 -0.728 1.099 -18 12 4
H 1.093 -1.728 1.934 -4 8 -2
H 1.837 1.530 0.475 -2657 -477 532
H 0.105 3.361 0.368 -4 12 -2
H -2.293 2.938 0.824 9 -4 -1
H -3.041 0.651 1.419 29 3 -2
H -1.408 -1.191 1.544 7 -3 0

**CC(=O)O[C@H](C)[C@H]1CO1**

Energy above the relaxed shape: 986 meV

19
positions, forces
C 0.435 -2.185 2.267 -2195 -2332 -2112
C 0.477 -1.620 0.849 823 -545 542
O 0.976 -2.179 -0.097 -180 -23 103
O -0.033 -0.388 0.783 97 -304 494
C 0.097 0.250 -0.473 -327 1074 -167
C 1.503 0.855 -0.693 -4111 1580 -908
C -0.990 1.289 -0.450 2319 352 4091
C -1.657 1.636 -1.589 -3299 3498 -5298
O -2.364 0.861 -0.641 896 -155 302
H -0.651 -2.158 2.574 1163 -140 -102
H 0.785 -3.276 2.184 -401 1830 461
H 0.976 -1.579 2.916 1083 816 1134
H -0.142 -0.401 -1.284 27 -899 -330
H 1.676 1.618 0.015 454 667 962
H 2.159 0.093 -0.678 2504 -2215 -82
H 1.397 1.342 -1.667 593 -175 -33
H -0.783 2.025 0.396 -786 -785 -1169
H -2.132 2.710 -1.819 1238 -2190 997
H -1.474 1.178 -2.594 100 -52 1116